# Electron affinities of radicals, calculated (gas phase, 298.15 K, from a machine-learned potential, ±0.5 kcal/mol)

radical: anion, electron affinity (kcal/mol)
- C=CCC1[CH]C(=O)OC1: C=CCC1[CH-]C(=O)OC1, 43.6
- [NH]c1ccc2ccccc2n1: [NH-]c1ccc2ccccc2n1, 54.0
- [C]#Cc1cnc(C(C)(C)C)nc1: [C-]#Cc1cnc(C(C)(C)C)nc1, 82.3